## Effects of one substituent (computed, gas phase)

### Length of the C:N bond

| substituent | molecule | length of the C:N bond (Å) |
| --- | --- | --- |
| fluoro | FCc1cc(F)no1 | 1.299 |
| H | FCc1ccno1 | 1.306 |
| methylsulfonyl | CS(=O)(=O)c1cc(CF)on1 | 1.306 |
| aminomethyl | NCc1cc(CF)on1 | 1.307 |
| methoxymethyl | COCc1cc(CF)on1 | 1.309 |
| 2-thienyl | FCc1cc(-c2cccs2)no1 | 1.312 |
| cyano | N#Cc1cc(CF)on1 | 1.314 |

### Length of the C=O bond

| substituent | molecule | length of the C=O bond (Å) |
| --- | --- | --- |
| nitro | O=C(O)CC(=O)[N+](=O)[O-] | 1.179 |
| acetoxy | CC(=O)OC(=O)CC(=O)O | 1.193 |
| phenoxy | O=C(O)CC(=O)Oc1ccccc1 | 1.196 |
| fluoromethyl | O=C(O)CC(=O)CF | 1.206 |
| aminomethyl | NCC(=O)CC(=O)O | 1.209 |
| methylthio | CSC(=O)CC(=O)O | 1.217 |
| 4-fluorophenyl | O=C(O)CC(=O)c1ccc(F)cc1 | 1.223 |
| isopropenyl | C=C(C)C(=O)CC(=O)O | 1.223 |

### Length of the N:O bond

| substituent | molecule | length of the N:O bond (Å) |
| --- | --- | --- |
| dimethylphosphino | COC(=O)c1cc(P(C)C)on1 | 1.381 |
| trifluoromethyl | COC(=O)c1cc(C(F)(F)F)on1 | 1.381 |
| phenyl | COC(=O)c1cc(-c2ccccc2)on1 | 1.382 |
| nitro | COC(=O)c1cc([N+](=O)[O-])on1 | 1.382 |
| chloro | COC(=O)c1cc(Cl)on1 | 1.388 |
| methylthio | COC(=O)c1cc(SC)on1 | 1.391 |
| mercapto | COC(=O)c1cc(S)on1 | 1.392 |
| acetamido | COC(=O)c1cc(NC(C)=O)on1 | 1.395 |